Calculated bond lengths and angles (gas phase, atoms numbered as in the SMILES, hydrogens last)

C1COC[C@H]2CC[C@@H]2C1:

bond: length (Å)
- C1-C2: 1.526
- C2-O3: 1.421
- O3-C4: 1.420
- C4-C5: 1.515
- C5-C6: 1.545
- C6-C7: 1.548
- C7-C8: 1.544
- C8-C9: 1.511
- C9-C1: 1.529
- C8-C5: 1.539

angle: value (degrees)
- C2-C1-C9: 115.1
- C1-C2-O3: 112.2
- C2-O3-C4: 115.4
- O3-C4-C5: 112.0
- C4-C5-C6: 122.7
- C4-C5-C8: 116.4
- C6-C5-C8: 88.1
- C5-C6-C7: 87.5
- C6-C7-C8: 87.8
- C7-C8-C9: 122.3
- C7-C8-C5: 87.8
- C9-C8-C5: 116.0
- C8-C9-C1: 111.5

CS(=O)(=O)CNS(=O)(=O)CO:

bond: length (Å)
- C1-S2: 1.761
- S2=O3: 1.440
- S2=O4: 1.432
- S2-C5: 1.799
- C5-N6: 1.429
- N6-S7: 1.642
- S7=O8: 1.426
- S7=O9: 1.427
- S7-C10: 1.796
- C10-O11: 1.384

angle: value (degrees)
- C1-S2-O3: 108.1
- C1-S2-O4: 109.2
- C1-S2-C5: 103.5
- O3-S2-O4: 119.2
- O3-S2-C5: 108.3
- O4-S2-C5: 107.4
- S2-C5-N6: 107.9
- C5-N6-S7: 122.8
- N6-S7-O8: 107.1
- N6-S7-O9: 105.7
- N6-S7-C10: 104.0
- O8-S7-O9: 122.7
- O8-S7-C10: 108.5
- O9-S7-C10: 107.3

C=C(CO/C=C\Cc1ccccc1)C(=O)OC:

bond: length (Å)
- C1=C2: 1.334
- C2-C3: 1.500
- C3-O4: 1.424
- O4-C5: 1.363
- C5=C6: 1.331
- C6-C7: 1.505
- C7-C8: 1.511
- C8:C9: 1.395
- C9:C10: 1.391
- C10:C11: 1.391
- C11:C12: 1.392
- C12:C13: 1.391
- C2-C14: 1.493
- C14=O15: 1.205
- C14-O16: 1.338
- O16-C17: 1.434
- C13:C8: 1.395

angle: value (degrees)
- C1-C2-C3: 122.7
- C1-C2-C14: 118.4
- C3-C2-C14: 118.9
- C2-C3-O4: 109.9
- C3-O4-C5: 116.5
- O4-C5-C6: 121.4
- C5-C6-C7: 123.3
- C6-C7-C8: 111.3
- C7-C8-C9: 120.5
- C7-C8-C13: 120.8
- C9-C8-C13: 118.6
- C8-C9-C10: 120.8
- C9-C10-C11: 120.1
- C10-C11-C12: 119.6